# Calculated proton affinities (isolated molecules, 298.15 K, ±0.5 kcal/mol)

## O=C(NCCl)OCCc1ccccc1

| ion formed | atom | proton affinity (kcal/mol) |
| --- | --- | --- |
| [OH+]=C(NCCl)OCCc1ccccc1 | O | 209.7 |
| O=C(NCCl)[OH+]CCc1ccccc1 | O | 183.6 |

## COC(=O)C(N)C(=O)NCCc1ccccc1

| ion formed | atom | proton affinity (kcal/mol) |
| --- | --- | --- |
| COC(=O)C([NH3+])C(=O)NCCc1ccccc1 | N | 229.0 |
| COC(=O)C(N)C(=[OH+])NCCc1ccccc1 | O | 226.4 |

## CC(=O)Nc1c[nH]c(C(C)(C)C)n1

| ion formed | atom | proton affinity (kcal/mol) |
| --- | --- | --- |
| CC(=O)Nc1c[nH]c(C(C)(C)C)[nH+]1 | N | 236.1 |
| CC(=[OH+])Nc1c[nH]c(C(C)(C)C)n1 | O | 229.2 |

## N#CCC(O)C[N+](=O)[O-]

| ion formed | atom | proton affinity (kcal/mol) |
| --- | --- | --- |
| [NH+]#CCC(O)C[N+](=O)[O-] | N | 189.1 |

## CCOc1ccsc1OCC

| ion formed | atom | proton affinity (kcal/mol) |
| --- | --- | --- |
| CCOc1sccc1[OH+]CC | O | 198.6 |
| CCOc1ccsc1[OH+]CC | O | 195.5 |

## O=COC(=O)C1CCS1

| ion formed | atom | proton affinity (kcal/mol) |
| --- | --- | --- |
| O=COC(=[OH+])C1CCS1 | O | 193.2 |
| O=COC(=O)C1CC[SH+]1 | S | 191.9 |
| O=C(OC=[OH+])C1CCS1 | O | 190.8 |